Calculated proton affinities (gas phase, 298.15 K, ±0.6 kcal/mol):

**CN(C)N1CCN(Cc2ccccc2)CC1**

ion formed: atom; proton affinity (kcal/mol)
- CN(C)N1CC[NH+](Cc2ccccc2)CC1: N; 234.6
- CN(C)[NH+]1CCN(Cc2ccccc2)CC1: N; 230.9

**C=C(C=CS(C)=O)CO**

- C=C(C=CS(C)=[OH+])CO: O; 220.8